## Computed reaction enthalpies from bond strengths (gas phase, 298.15 K, bond dissociation enthalpies in kJ/mol, machine-learned potential, ±2 kJ/mol)

CC(=O)NC1CCCC1S(C)(=O)=O + C (methane) -> CC(C)=O (acetone) + CS(=O)(=O)C1CCCC1N: ΔH 74.1 kJ/mol
  broken: C-N in CC(=O)NC1CCCC1S(C)(=O)=O 407.9, C-H in C (methane) 438.0
  formed: C-C in CC(C)=O (acetone) 352.2, N-H in CS(=O)(=O)C1CCCC1N 419.6